## Computed enthalpies of isomers (isolated molecules, 298.15 K)

### C12H24F3NOP2 (±1.2 kJ/mol)

isomer	ΔH relative to the lowest isomer listed (kJ/mol)
CP(C)[C@H]1[C@@H](OC(F)(F)F)CCCCCN1P(C)C	9
CP(C)[C@H]1[C@H](OC(F)(F)F)CCCCCN1P(C)C	0

### C10H12N2O3 (±1 kJ/mol)

isomer	ΔH relative to the lowest isomer listed (kJ/mol)
O=C(CCCO)O/N=C\c1ccncc1	10
O=C(CCCO)O/N=C/c1ccncc1	0

### C15H16N2 (±1.1 kJ/mol)

isomer	ΔH relative to the lowest isomer listed (kJ/mol)
C(=C/[C@H]1CCNC1)/c1cncc2ccccc12	2
C(=C\[C@H]1CCNC1)/c1cncc2ccccc12	0

### C13H15NO3 (±3 kJ/mol)

isomer	ΔH relative to the lowest isomer listed (kJ/mol)
CC(=O)N/C=C\C(=O)OCCc1ccccc1	4
O=[N+]([O-])c1ccc([C@H](O)/C=C/C2CCC2)cc1	453
CC(=O)C/C=C\C(=O)OCc1ccc(N)cc1	80
CC(=O)N/C=C\C(=O)OCc1ccc(C)cc1	0
C=CO[C@H](/C=C/c1ccc(N)cc1)C(=O)OC	185
CC(C)[C@H](C=O)/C=C/c1ccc([N+](=O)[O-])cc1	377
CC(C)/C=C/[C@H](C=O)c1ccc([N+](=O)[O-])cc1	390
CC(=O)NCOC(=O)/C=C/Cc1ccccc1	29

### C14H11NO (±3 kJ/mol)

isomer	ΔH relative to the lowest isomer listed (kJ/mol)
N#Cc1cccc(COc2ccccc2)c1	94
N#Cc1cccc(OCc2ccccc2)c1	91
Oc1cccc2cc(-c3ccccc3)[nH]c12	0
Oc1cc2cccc(-c3ccccc3)c2[nH]1	6
C=CCc1ccc(-c2ccc(C#N)cc2)o1	149
Oc1ccc2c(-c3ccccc3)c[nH]c2c1	9
C#Cc1ccc2cccc(NC(C)=O)c2c1	121
N#Cc1ccc(-c2ccc(C3CC3)o2)cc1	169
N#CCOc1cccc(-c2ccccc2)c1	103
N#CCc1ccc(Oc2ccccc2)cc1	91
C#Cc1ncccc1-c1ccc(OC)cc1	252
C#Cc1cccc2ccc(NC(C)=O)cc12	112

### C8H10OS (±0.8 kJ/mol)

isomer	ΔH relative to the lowest isomer listed (kJ/mol)
C#C[C@H]1C[C@H](S)CCC1=O	0
C#C[C@H]1C[C@@H](S)CCC1=O	5